Relaxed molecules, calculated positions (Å). Atoms in no particular order

23
C10H8F2N2O
H 0.368 -2.378 0.375
C 0.777 -1.448 0.743
H 2.146 -2.416 2.072
H -1.285 1.862 -1.297
H 2.247 1.866 2.057
F -4.187 1.479 -2.550
C 0.290 -0.237 0.247
H 3.420 -1.135 3.666
C 0.834 0.952 0.736
O -1.238 -1.395 -1.187
C 1.776 -1.469 1.700
C 2.318 -0.279 2.191
C -3.313 0.671 -3.204
H 0.474 1.903 0.367
C -1.416 0.801 -1.400
H 3.459 0.534 3.662
N 3.360 -0.300 3.109
F -2.688 1.442 -4.130
H -3.869 -0.112 -3.713
C 1.833 0.936 1.692
C -2.318 0.116 -2.246
C -0.762 -0.206 -0.757
N -2.226 -1.183 -2.132

Bonds of each atom but hydrogen, with their lengths:
C2: H1 1.081, C7 1.396, C11 1.384
F6: C13 1.358
C7: C2 1.396, C9 1.396, C22 1.455
C9: C7 1.396, H14 1.082, C20 1.383
O10: C22 1.351, N23 1.384
C11: C2 1.384, H3 1.083, C12 1.397
C12: C11 1.397, N17 1.389, C20 1.400
C13: F6 1.358, F18 1.357, H19 1.087, C21 1.489
C15: H4 1.074, C21 1.414, C22 1.362
N17: H8 1.006, C12 1.389, H16 1.006
F18: C13 1.357
C20: H5 1.081, C9 1.383, C12 1.400
C21: C13 1.489, C15 1.414, N23 1.307
C22: C7 1.455, O10 1.351, C15 1.362
N23: O10 1.384, C21 1.307

Aromatic bonds: C2:C7, C2:C11, C7:C9, C9:C20, O10:C22, O10:N23, C11:C12, C12:C20, C15:C21, C15:C22, C21:N23

SMILES: Nc1ccc(-c2cc(C(F)F)no2)cc1

Atoms in the order of the SMILES: N17, C12, C20, C9, C7, C22, C15, C21, C13, F18, F6, N23, O10, C2, C11

---

17
C5H6F3NO2
H -0.509 -2.677 1.989
O -0.040 2.153 -1.280
H -1.911 -1.563 0.043
F 1.087 3.250 0.294
C 0.238 -1.889 0.067
C 0.312 -2.712 1.283
H 0.872 0.869 0.049
H 0.757 0.361 -1.654
H 1.285 -2.960 1.685
C -0.096 3.088 -0.322
H 1.168 -1.581 -0.395
O 0.003 -3.298 0.027
C -0.969 -1.058 -0.161
F -0.426 4.236 -0.883
N -1.014 0.149 -0.552
C 0.224 0.827 -0.827
F -0.980 2.807 0.635

Bonds of each atom but hydrogen, with their lengths:
O2: C10 1.340, C16 1.426
F4: C10 1.344
C5: C6 1.470, H11 1.083, O12 1.429, C13 1.483
C6: H1 1.083, C5 1.470, H9 1.082, O12 1.420
C10: O2 1.340, F4 1.344, F14 1.320, F17 1.333
O12: C5 1.429, C6 1.420
C13: H3 1.088, C5 1.483, N15 1.270
F14: C10 1.320
N15: C13 1.270, C16 1.438
C16: O2 1.426, H7 1.090, H8 1.089, N15 1.438
F17: C10 1.333

Double bond: C13=N15

SMILES: FC(F)(F)OC/N=C\[C@H]1CO1

Atoms in the order of the SMILES: F4, C10, F17, F14, O2, C16, N15, C13, C5, C6, O12